Geometry (calculated, isolated molecules, Å, at the energy minimum)

23
C6H13N3O
H 1.221 -0.084 3.114
H -0.281 1.209 -0.249
H -2.208 -1.708 -1.767
H 1.914 2.335 -1.251
C -0.125 -0.786 0.607
H 0.128 -1.098 -2.181
H -1.893 -1.754 0.786
H -2.473 -0.209 -0.861
C -1.734 -0.980 -1.112
C 0.584 0.650 2.616
C -0.513 -0.087 1.901
N 1.622 0.496 -0.576
H -0.757 0.414 -2.482
H 0.783 -1.366 0.808
O -1.648 -0.142 2.323
C 0.193 0.253 -0.497
H 0.161 1.317 3.360
C -0.508 -0.333 -1.730
H 1.393 1.312 -2.415
N 2.008 1.396 -1.611
H 2.098 -0.379 -0.763
N -1.180 -1.638 0.075
H 1.214 1.186 1.908
SMILES: CC(=O)[C@H]1NCC[C@@H]1NN

33
C14H15NO3
H 1.280 1.569 -2.984
H 1.300 1.011 1.933
H -1.061 -2.795 -1.995
C 0.087 1.564 -1.180
C -1.402 0.396 1.989
H -2.023 1.555 0.287
H -1.469 0.687 3.029
H -3.120 -2.644 -0.561
C -1.195 1.516 1.004
O 3.622 1.192 -3.208
H -1.607 -0.669 -0.481
H -2.222 -3.380 0.783
C -1.488 -0.892 1.644
C 2.480 1.042 0.149
H -0.650 -4.194 -0.986
H -1.079 3.730 0.983
C -1.384 -1.436 0.263
C 1.264 1.458 -1.911
H 0.370 -2.661 0.715
C -0.075 -2.167 -0.149
C -1.179 2.879 1.680
O 4.715 0.856 -1.367
H -0.843 1.760 -1.696
H -1.613 -1.625 2.436
H 3.420 0.843 0.637
C -2.141 -2.737 -0.095
C 0.088 1.399 0.204
N 3.688 1.072 -1.993
C -0.939 -3.146 -0.971
O -1.242 3.058 2.869
C 2.440 1.195 -1.229
C 1.294 1.145 0.860
H 0.686 -1.580 -0.660
SMILES: O=C[C@H](/C=C\C1CCC1)c1ccc([N+](=O)[O-])cc1

16
C3H7F2N3O
F 2.135 -0.121 2.360
F 0.157 0.315 3.112
H 0.909 0.109 -1.788
N -0.862 -0.669 -0.957
N -0.320 1.638 -1.150
H 0.242 2.321 -1.640
H -1.286 1.934 -1.196
C 0.830 -0.463 2.221
C -0.163 0.319 -1.748
N 0.410 -0.209 0.909
O -0.763 -2.171 0.747
H 0.379 0.753 0.587
C -0.429 -1.103 0.277
H -1.363 -1.386 -1.451
H -0.562 0.240 -2.760
H 0.685 -1.506 2.476
SMILES: NCNC(=O)NC(F)F

19
C6H6F3NO3
H 1.731 3.478 -0.834
H 2.309 1.838 -1.220
F 0.359 -3.437 0.838
C 1.792 2.454 -0.487
O 0.448 0.652 0.206
C 0.537 -2.124 0.672
O -2.178 -2.418 -1.195
C -0.836 0.099 0.433
H -1.355 0.698 1.177
H -1.332 -1.731 1.588
O -0.621 2.488 -0.507
H -2.095 0.461 -1.365
C -1.648 -1.532 -0.595
N -1.601 -0.171 -0.757
F 1.190 -1.950 -0.477
F 1.329 -1.698 1.661
H 2.352 2.399 0.444
C 0.413 1.917 -0.278
C -0.795 -1.422 0.695
SMILES: CC(=O)O[C@H]1NC(=O)[C@H]1C(F)(F)F

19
C6H6F3NO3
C 1.639 0.106 -1.455
H -0.324 -0.912 -1.761
H -0.580 -2.480 2.551
H 2.240 0.620 0.580
C 0.092 0.070 -1.556
H -0.849 -1.333 3.885
F -0.016 2.309 -2.257
C -0.526 1.090 -2.468
O -0.508 -0.578 0.716
O 0.397 0.436 2.498
O 2.549 -0.011 -2.220
N 1.555 0.358 -0.109
F -1.847 1.174 -2.263
C 0.117 0.432 -0.062
C -0.291 -0.442 2.047
C -0.990 -1.510 2.825
H -0.278 1.404 0.219
H -2.048 -1.515 2.577
F -0.332 0.781 -3.746
SMILES: CC(=O)O[C@H]1NC(=O)[C@@H]1C(F)(F)F